# Calculated conformers (isolated molecules, atoms numbered as in the SMILES, hydrogens last, ±0.1 kcal/mol)

## CC(C)[C@H]1CO[C@H](C(=O)O)C1

conformer,shape,relative energy (kcal/mol)
1,C1-C2-C4-C5 -177°; O6-C7-C8-O9 -175°; C7-C8-O10-H23 -1°; hydrogen bond O10-H···O6 1.89 Å,0.00
2,C1-C2-C4-C5 173°; O6-C7-C8-O9 -175°; C7-C8-O10-H23 -1°; hydrogen bond O10-H···O6 1.89 Å,1.64
3,C1-C2-C4-C5 -176°; O6-C7-C8-O9 -24°; C7-C8-O10-H23 177°,1.67
4,C1-C2-C4-C5 68°; O6-C7-C8-O9 179°; C7-C8-O10-H23 2°; hydrogen bond O10-H···O6 1.91 Å,2.06
5,C1-C2-C4-C5 70°; O6-C7-C8-O9 -172°; C7-C8-O10-H23 -1°; hydrogen bond O10-H···O6 1.92 Å,2.12

## CC(C)[C@H]1CO[C@@H](C(=O)O)C1

conformer,shape,relative energy (kcal/mol)
1,C1-C2-C4-C5 60°; O6-C7-C8-O9 -178°; C7-C8-O10-H23 -3°; hydrogen bond O10-H···O6 1.90 Å,0.00
2,C1-C2-C4-C5 59°; O6-C7-C8-O9 22°; C7-C8-O10-H23 -177°,1.35
3,C1-C2-C4-C5 60°; O6-C7-C8-O9 -143°; C7-C8-O10-H23 178°,1.62
4,C1-C2-C4-C5 174°; O6-C7-C8-O9 173°; C7-C8-O10-H23 5°; hydrogen bond O10-H···O6 1.90 Å,1.63
5,C1-C2-C4-C5 -61°; O6-C7-C8-O9 -177°; C7-C8-O10-H23 -3°; hydrogen bond O10-H···O6 1.90 Å,1.74